Distorted molecules, computed positions (Å) and forces (eV/Å, ±0.009). Atoms in the order of the SMILES, hydrogens last

# Cc1ccc(-c2ccc([SiH3])[nH]2)cc1

Energy above the relaxed shape: 2.851 eV

atom x y z Fx Fy Fz
C1 -0.347 -4.286 1.936 -0.089 0.349 0.395
C2 -0.202 -2.884 1.416 1.234 -4.562 -5.194
C3 -0.326 -1.735 1.939 -3.376 -2.738 14.329
C4 -0.292 -0.488 1.773 0.893 6.304 -3.754
C5 0.032 -0.244 0.435 0.228 1.368 -0.870
C6 0.166 1.126 -0.052 0.024 -0.065 -0.202
C7 0.516 2.287 0.611 -0.020 0.019 0.006
C8 0.529 3.331 -0.342 0.012 0.014 0.032
C9 0.182 2.804 -1.575 -0.012 -0.026 -0.010
Si10 -0.031 3.662 -3.194 -0.007 -0.001 -0.007
N11 -0.026 1.456 -1.367 0.037 0.093 0.014
C12 0.240 -1.343 -0.402 0.025 0.027 -0.206
C13 0.118 -2.639 0.082 0.331 -0.992 -1.332
H14 -1.387 -4.613 1.890 0.009 0.070 0.002
H15 -0.025 -4.353 2.973 -0.021 0.055 0.023
H16 0.246 -4.985 1.348 0.009 0.123 -0.052
H17 -0.646 -1.947 3.294 0.754 0.476 -3.247
H18 -0.468 0.349 2.435 -0.064 -0.511 0.257
H19 0.768 2.358 1.655 0.011 0.005 0.001
H20 0.778 4.364 -0.159 -0.006 -0.014 -0.007
H21 0.712 4.933 -3.144 0.000 0.005 0.006
H22 -1.450 3.945 -3.494 0.000 -0.005 -0.001
H23 0.491 2.811 -4.285 0.005 0.001 0.002
H24 -0.334 0.808 -2.067 -0.014 -0.025 -0.020
H25 0.534 -1.192 -1.433 -0.009 -0.006 0.044
H26 0.294 -3.474 -0.584 0.047 0.035 -0.211

# C=C(C)COCOCC1CC1

Energy above the relaxed shape: 11.164 eV

atom x y z Fx Fy Fz
C1 -1.299 0.101 2.965 -0.551 2.869 0.646
C2 -0.500 -0.914 2.616 1.707 3.720 -2.921
C3 -0.412 -2.268 2.984 -2.356 -1.195 6.850
C4 0.635 -0.632 1.599 -16.972 5.509 -8.125
O5 0.376 -1.345 0.371 1.378 -1.463 1.630
C6 -0.872 -1.294 -0.324 10.092 2.188 -5.373
O7 -0.629 -0.094 -1.241 -8.564 0.043 8.656
C8 0.241 0.046 -2.148 1.821 5.471 -2.127
C9 0.058 1.592 -2.770 2.384 -2.970 3.290
C10 1.181 2.200 -3.360 4.921 -11.144 14.754
C11 1.034 2.824 -1.882 -2.657 -2.094 -7.320
H12 -1.336 1.304 2.510 0.596 -4.011 1.187
H13 -1.865 -0.001 3.910 -0.286 -0.092 -0.864
H14 -1.364 -2.365 4.039 2.760 -0.286 -3.100
H15 -0.629 -2.977 2.245 -0.235 -0.929 -0.899
H16 0.572 -2.421 3.492 -0.759 -0.415 -0.523
H17 0.365 0.682 1.160 1.256 -3.455 1.635
H18 1.427 -0.651 1.974 12.620 -1.127 4.767
H19 -1.650 -1.280 0.244 -5.069 0.858 2.928
H20 -0.649 -2.103 -0.985 -1.180 -1.016 -0.279
H21 1.183 0.015 -1.745 3.016 -0.564 0.105
H22 -0.113 -0.593 -2.798 0.277 -3.521 -5.058
H23 -0.915 1.737 -3.049 -2.262 0.944 -0.480
H24 2.163 1.380 -3.212 -2.571 2.612 -1.201
H25 1.177 2.707 -4.046 0.075 9.533 -12.898
H26 0.299 3.526 -1.899 -1.328 2.384 0.965
H27 1.420 2.296 -1.153 1.886 -1.849 3.756

# C=C[C@H](CC(C)=O)S/C=C\CC(=O)O

Energy above the relaxed shape: 7.352 eV

atom x y z Fx Fy Fz
C1 -3.704 0.287 -0.295 4.715 -1.155 -1.547
C2 -2.743 -0.477 0.386 -1.878 2.986 -2.160
C3 -1.298 -0.479 -0.109 -2.848 -5.891 11.803
C4 -0.791 -2.016 -0.009 0.773 0.662 2.896
C5 0.704 -1.900 -0.455 -1.580 -1.797 -8.064
C6 1.754 -2.715 0.209 1.240 5.924 1.991
O7 0.820 -1.533 -1.790 -0.108 -1.044 6.884
S8 -0.189 0.370 1.153 -0.018 -1.838 0.007
C9 -0.410 1.981 0.736 -7.244 1.578 0.500
C10 0.475 2.858 0.383 -2.032 0.855 0.666
C11 1.795 2.491 0.431 -0.551 3.315 -17.405
C12 2.180 1.234 -0.369 3.118 -2.368 0.547
O13 3.120 0.449 -0.043 -2.684 2.439 -0.254
O14 1.562 1.046 -1.513 -2.048 6.677 1.794
H15 -4.730 0.181 -0.111 -1.173 0.336 0.327
H16 -3.278 0.786 -1.281 -1.454 -0.848 2.104
H17 -3.100 -0.912 1.321 0.822 -0.384 -0.220
H18 -1.064 -0.175 -0.938 1.840 3.546 -9.010
H19 -1.468 -2.689 -0.588 1.057 0.626 -0.084
H20 -0.829 -2.520 1.160 0.020 1.873 -3.015
H21 1.916 -1.907 1.191 -0.083 -2.581 -2.083
H22 1.387 -3.626 0.541 -0.507 -1.642 0.641
H23 2.700 -2.666 -0.339 -0.422 -0.388 0.138
H24 -1.658 2.406 0.846 3.689 -1.391 -0.534
H25 0.214 3.854 0.202 -0.537 1.219 -0.284
H26 2.212 2.311 1.146 7.771 -2.640 14.927
H27 2.441 3.329 -0.193 -1.181 -1.888 1.682
H28 1.719 0.236 -1.795 1.304 -6.182 -2.248

# [C-]#[N+]CBr

Energy above the relaxed shape: 1.699 eV

atom x y z Fx Fy Fz
C1 -1.905 -0.334 0.962 -20.051 -4.418 11.449
N2 -1.025 -0.140 0.460 23.069 5.119 -13.237
C3 0.288 0.154 -0.300 -2.003 -0.654 1.508
Br4 1.807 -0.681 0.565 -0.389 0.107 -0.065
H5 0.237 -0.247 -1.304 -0.315 -0.083 0.161
H6 0.480 1.221 -0.313 -0.312 -0.070 0.183

# C=C(CCl)CO/C=C/Br

Energy above the relaxed shape: 1.978 eV

atom x y z Fx Fy Fz
C1 2.138 1.133 0.199 2.260 2.621 -4.032
C2 1.255 0.179 0.317 0.634 0.951 -0.831
C3 1.603 -0.740 1.365 -5.619 -2.259 1.188
Cl4 1.520 -2.431 0.780 0.190 -0.363 -0.071
C5 -0.009 0.204 -0.468 1.629 -0.209 -1.676
O6 -0.959 0.388 0.578 -2.290 -1.860 -3.293
C7 -2.206 0.027 0.011 -2.478 2.511 3.897
C8 -2.633 -0.101 -1.243 2.006 -0.216 -0.663
Br9 -4.454 -0.172 -1.631 -0.010 -0.128 -0.083
H10 2.033 1.844 -0.699 -0.131 -0.625 1.703
H11 3.199 1.053 0.465 -0.699 0.064 0.797
H12 0.740 -0.691 2.145 1.734 -0.136 -0.923
H13 2.511 -0.579 1.779 2.637 0.503 1.195
H14 -0.036 -0.838 -1.091 -0.611 2.248 1.670
H15 -0.013 1.106 -1.308 -0.087 -2.164 2.301
H16 -3.043 0.253 0.803 1.787 -0.884 -1.389
H17 -1.899 -0.150 -2.064 -0.952 -0.055 0.210

# COC(=O)CC(=O)/N=C/C=O

Energy above the relaxed shape: 6.306 eV

atom x y z Fx Fy Fz
C1 -0.530 2.791 -1.614 2.612 10.354 6.307
O2 0.477 2.253 -0.823 -0.415 -1.597 2.196
C3 -0.014 1.182 -0.083 2.702 0.244 1.737
O4 -1.066 0.633 -0.162 -0.996 0.417 -0.948
C5 1.036 0.728 0.966 3.514 -2.521 -0.870
C6 0.776 -0.750 1.715 -3.209 7.237 1.085
O7 0.392 -0.508 2.934 1.831 -3.610 -4.490
N8 0.689 -1.675 0.637 -1.478 -0.483 4.259
C9 -0.519 -2.158 0.421 16.914 -5.186 -5.820
C10 -0.181 -3.367 -0.440 -13.110 3.717 1.740
O11 -1.153 -3.978 -0.852 -0.075 -0.740 -0.342
H12 -0.162 3.680 -2.147 0.037 -0.709 0.134
H13 -0.859 2.142 -2.101 -4.542 -9.733 -8.661
H14 -1.465 3.082 -1.091 0.858 0.328 0.659
H15 1.304 1.442 1.800 -0.390 -0.564 -1.358
H16 2.024 0.380 0.309 -2.078 1.685 1.522
H17 -1.305 -1.889 0.703 -12.052 3.952 4.568
H18 0.635 -3.713 -0.650 9.875 -2.789 -1.719